Conformers, calculated (isolated molecules, atoms numbered as in the SMILES, hydrogens last, from a machine-learned potential, ±0.4 kJ/mol):

CSC[C@H](CC(=O)O)C(=O)O:

| conformer | shape | ΔE (kJ/mol) |
| --- | --- | --- |
| 1 | C1-S2-C3-C4 -71°; S2-C3-C4-C5 -55°; C3-C4-C5-C6 88°; C4-C5-C6-O7 31°; C5-C6-O8-H20 -177° | 0.0 |
| 2 | C1-S2-C3-C4 -71°; S2-C3-C4-C5 -61°; C3-C4-C5-C6 -69°; C4-C5-C6-O7 -3°; C5-C6-O8-H20 180° | 0.4 |
| 3 | C1-S2-C3-C4 60°; S2-C3-C4-C5 174°; C3-C4-C5-C6 176°; C4-C5-C6-O7 2°; C5-C6-O8-H20 -179° | 0.9 |
| 4 | C1-S2-C3-C4 -180°; S2-C3-C4-C5 -66°; C3-C4-C5-C6 177°; C4-C5-C6-O7 -7°; C5-C6-O8-H20 180° | 1.1 |
| 5 | C1-S2-C3-C4 -178°; S2-C3-C4-C5 -60°; C3-C4-C5-C6 -67°; C4-C5-C6-O7 -8°; C5-C6-O8-H20 179° | 2.5 |

CSC[C@H](CCl)C(=O)O:

| conformer | shape | ΔE (kJ/mol) |
| --- | --- | --- |
| 1 | C1-S2-C3-C4 -73°; S2-C3-C4-C5 -62°; C3-C4-C5-Cl6 -65°; C3-C4-C7-O8 -2°; C4-C7-O9-H18 -179° | 0.0 |
| 2 | C1-S2-C3-C4 -72°; S2-C3-C4-C5 -66°; C3-C4-C5-Cl6 173°; C3-C4-C7-O8 80°; C4-C7-O9-H18 177° | 1.0 |
| 3 | C1-S2-C3-C4 179°; S2-C3-C4-C5 -64°; C3-C4-C5-Cl6 -64°; C3-C4-C7-O8 -3°; C4-C7-O9-H18 -179° | 1.8 |
| 4 | C1-S2-C3-C4 -74°; S2-C3-C4-C5 -67°; C3-C4-C5-Cl6 177°; C3-C4-C7-O8 -100°; C4-C7-O9-H18 -179° | 3.4 |
| 5 | C1-S2-C3-C4 61°; S2-C3-C4-C5 171°; C3-C4-C5-Cl6 65°; C3-C4-C7-O8 -120°; C4-C7-O9-H18 -178° | 3.7 |

CSC[C@H](N)C(=O)O:

| conformer | shape | ΔE (kJ/mol) |
| --- | --- | --- |
| 1 | C1-S2-C3-C4 74°; S2-C3-C4-N5 47°; C3-C4-N5-H15 94°; C3-C4-C6-O7 -45°; C4-C6-O8-H17 -1°; hydrogen bond O8-H···N5 1.88 Å | 0.0 |
| 2 | C1-S2-C3-C4 -75°; S2-C3-C4-N5 -63°; C3-C4-N5-H15 77°; C3-C4-C6-O7 -36°; C4-C6-O8-H17 -3°; hydrogen bond O8-H···N5 1.92 Å | 7.2 |
| 3 | C1-S2-C3-C4 174°; S2-C3-C4-N5 -65°; C3-C4-N5-H15 146°; C3-C4-C6-O7 -70°; C4-C6-O8-H17 3°; hydrogen bond O8-H···N5 1.90 Å | 8.2 |
| 4 | C1-S2-C3-C4 -175°; S2-C3-C4-N5 -61°; C3-C4-N5-H15 -32°; C3-C4-C6-O7 -38°; C4-C6-O8-H17 -3°; hydrogen bond O8-H···N5 1.91 Å | 9.5 |
| 5 | C1-S2-C3-C4 112°; S2-C3-C4-N5 -59°; C3-C4-N5-H15 44°; C3-C4-C6-O7 -77°; C4-C6-O8-H17 4°; hydrogen bond O8-H···N5 1.94 Å | 12.1 |

CSC[C@H]([SiH3])C(=O)O:

| conformer | shape | ΔE (kJ/mol) |
| --- | --- | --- |
| 1 | C1-S2-C3-C4 64°; S2-C3-C4-Si5 178°; C3-C4-C6-O7 -131°; C4-C6-O8-H18 -179° | 0.0 |
| 2 | C1-S2-C3-C4 -87°; S2-C3-C4-Si5 -163°; C3-C4-C6-O7 32°; C4-C6-O8-H18 -176° | 0.2 |
| 3 | C1-S2-C3-C4 -171°; S2-C3-C4-Si5 -164°; C3-C4-C6-O7 35°; C4-C6-O8-H18 -177° | 0.3 |
| 4 | C1-S2-C3-C4 -63°; S2-C3-C4-Si5 -51°; C3-C4-C6-O7 -135°; C4-C6-O8-H18 178° | 0.7 |
| 5 | C1-S2-C3-C4 -69°; S2-C3-C4-Si5 -160°; C3-C4-C6-O7 -138°; C4-C6-O8-H18 178° | 3.6 |

C[Si](C)(C)[C@H](CC(N)=O)C(=O)O:

| conformer | shape | ΔE (kJ/mol) |
| --- | --- | --- |
| 1 | C1-Si2-C5-C6 -34°; Si2-C5-C6-C7 -52°; C5-C6-C7-N8 140°; C6-C7-N8-H25 176°; Si2-C5-C10-O11 -84°; hydrogen bond O12-H···O9 1.69 Å | 0.0 |
| 2 | C1-Si2-C5-C6 -171°; Si2-C5-C6-C7 177°; C5-C6-C7-N8 161°; C6-C7-N8-H25 -18°; Si2-C5-C10-O11 -74° | 1.1 |
| 3 | C1-Si2-C5-C6 -160°; Si2-C5-C6-C7 79°; C5-C6-C7-N8 -159°; C6-C7-N8-H25 -171°; Si2-C5-C10-O11 -72° | 1.6 |
| 4 | C1-Si2-C5-C6 -42°; Si2-C5-C6-C7 -53°; C5-C6-C7-N8 -83°; C6-C7-N8-H25 175°; Si2-C5-C10-O11 -41° | 5.8 |

C[Si](C)(C)[C@H](CCF)C(=O)O:

| conformer | shape | ΔE (kJ/mol) |
| --- | --- | --- |
| 1 | C1-Si2-C5-C6 -62°; Si2-C5-C6-C7 172°; C5-C6-C7-F8 -61°; Si2-C5-C9-O10 93°; C5-C9-O11-H26 178° | 0.0 |
| 2 | C1-Si2-C5-C6 63°; Si2-C5-C6-C7 171°; C5-C6-C7-F8 -62°; Si2-C5-C9-O10 -82°; C5-C9-O11-H26 -177° | 5.7 |
| 3 | C1-Si2-C5-C6 -85°; Si2-C5-C6-C7 60°; C5-C6-C7-F8 55°; Si2-C5-C9-O10 86°; C5-C9-O11-H26 177° | 7.5 |
| 4 | C1-Si2-C5-C6 174°; Si2-C5-C6-C7 164°; C5-C6-C7-F8 60°; Si2-C5-C9-O10 -93°; C5-C9-O11-H26 -179° | 9.5 |
| 5 | C1-Si2-C5-C6 151°; Si2-C5-C6-C7 73°; C5-C6-C7-F8 -70°; Si2-C5-C9-O10 -95°; C5-C9-O11-H26 -178° | 11.7 |